Enthalpies of isomers (calculated, isolated molecules, 298.15 K)

C9H15NOS (±0.5 kcal/mol)

isomer: enthalpy above the lowest of these (kcal/mol)
CC(C)[C@@](N)(O)Cc1cccs1: 0.0
CS[C@@H]1CCC=C[C@H]1NC(C)=O: 0.4
C1N[C@@H]2CC[C@@H]3SCC[C@H]3[C@@H]2O1: 8.9
CCCc1cc(SCC)c(N)o1: 11.6
NC[C@@H](CCCO)c1cccs1: 13.8
CSc1oc(C(C)C)cc1CN: 17.4
C=C[C@@H](C[C@H](C=C)C(N)=O)SC: 18.8
C1C[C@@H]2C[C@@H]3CSO[C@H]3C[C@@H]2N1: 22.2
C1C[C@@H]2[C@@H](CN1)C[C@H]1COS[C@H]12: 22.4
CN(C)[C@@H](CO)Cc1cccs1: 23.6
C1CS[C@@H]2NC[C@@]23CCO[C@@H]3C1: 32.2
C=C[C@@]12N[C@@H]1CC[C@@H](OC)CS2: 53.5

C13H13F (±0.2 kcal/mol)

FC/C=C/C=C/C=C/c1ccccc1: 0.0
FC/C=C/C=C\C=C\c1ccccc1: 1.5
FC/C=C/C=C/C=C\c1ccccc1: 2.4
FC/C=C/C=C\C=C/c1ccccc1: 4.1

C7H9F3O2 (±0.2 kcal/mol)

COCC(=O)/C=C/CC(F)(F)F: 0.0
COCC(=O)/C=C\CC(F)(F)F: 0.4

C13H19NO (±0.7 kcal/mol)

CC(=O)Nc1cccc(CCC(C)C)c1: 0.0
CCCC(=O)Nc1cccc(C(C)C)c1: 0.5
CC(=O)NC[C@@H](C)CCc1ccccc1: 1.3
CCCN(C)C(=O)CCc1ccccc1: 10.2
CO[C@@H]1CCC[C@@H](Cc2ccccc2)N1: 20.9
CC(C)(C)C[C@@H](CC=O)c1ccncc1: 22.3
CCN1CCO[C@@H](Cc2ccccc2)C1: 29.9
C/N=C(\COc1ccccc1)C(C)(C)C: 38.3
Cc1cccc2c1C[C@@H](NO)[C@@H]2C(C)C: 42.0
NC[C@@H](CC1CCC1)Oc1ccccc1: 43.8
COC/C=C/N(C)CCc1ccccc1: 51.1
CC(C)(C)C[C@@H](Cc1ccccc1)N=O: 62.1

C8H13NO2 (±0.2 kcal/mol)

NC/C=C/[C@@H]1C[C@@H]1CC(=O)O: 0.0
NC/C=C\[C@@H]1C[C@H]1CC(=O)O: 0.9
NC/C=C\[C@@H]1C[C@@H]1CC(=O)O: 1.3
NC/C=C/[C@@H]1C[C@H]1CC(=O)O: 1.4

C11H14S (±0.2 kcal/mol)

c1csc([C@@H]2C[C@@H]2C2CCC2)c1: 0.0
c1csc([C@@H]2C[C@H]2C2CCC2)c1: 0.2

C12H24N2OSi (±0.3 kcal/mol)

CC(=O)/C=C/N(NC1CCCC1)[Si](C)(C)C: 0.0
CC(=O)/C=C\N(NC1CCCC1)[Si](C)(C)C: 1.4

C10H19NS (±0.2 kcal/mol)

CN[C@@]12CCC[C@@H]1CCCCS2: 0.0
CN[C@@]12CCC[C@H]1CCCCS2: 1.6